**Proton affinities of COC(=O)CC=CCC(C)=O (calculated, isolated molecules, 298.15 K, ±0.5 kcal/mol)**

ion formed: atom; proton affinity (kcal/mol)
COC(=[OH+])CC=CCC(C)=O: O; 219.6
COC(=O)CC=CCC(C)=[OH+]: O; 219.3